Relaxed molecules: calculated positions (Å); atoms in the order of the SMILES, hydrogens last

atom	x (Å)	y (Å)	z (Å)
O1	2.463	0.231	-1.698
C2	1.299	-0.169	-2.402
C3	0.356	-1.053	-1.599
C4	-0.517	-0.303	-0.587
C5	0.289	0.423	0.467
C6	0.263	1.814	0.550
C7	1.013	2.489	1.512
C8	1.798	1.775	2.407
C9	1.829	0.384	2.337
C10	1.082	-0.284	1.376
C11	-1.522	-1.238	0.046
C12	-2.803	-1.526	-0.681
C13	-2.813	-0.681	0.567
H14	2.191	0.712	-0.914
H15	1.664	-0.718	-3.268
H16	0.754	0.707	-2.776
H17	0.944	-1.822	-1.093
H18	-0.313	-1.566	-2.295
H19	-1.084	0.454	-1.140
H20	-0.346	2.375	-0.146
H21	0.982	3.568	1.558
H22	2.382	2.295	3.153
H23	2.441	-0.177	3.028
H24	1.126	-1.364	1.324
H25	-1.095	-2.060	0.606
H26	-3.218	-2.521	-0.625
H27	-2.959	-1.023	-1.625
H28	-2.972	0.381	0.451
H29	-3.233	-1.107	1.465

Bonds of each atom but hydrogen, with their lengths:
O1: C2 1.418, H14 0.959
C2: O1 1.418, C3 1.522, H15 1.088, H16 1.097
C3: C2 1.522, C4 1.533, H17 1.092, H18 1.093
C4: C3 1.533, C5 1.512, C11 1.512, H19 1.096
C5: C4 1.512, C6 1.394, C10 1.398
C6: C5 1.394, C7 1.394, H20 1.082
C7: C6 1.394, C8 1.388, H21 1.080
C8: C7 1.388, C9 1.393, H22 1.081
C9: C8 1.393, C10 1.388, H23 1.080
C10: C5 1.398, C9 1.388, H24 1.082
C11: C4 1.512, C12 1.501, C13 1.499, H25 1.082
C12: C11 1.501, C13 1.507, H26 1.080, H27 1.081
C13: C11 1.499, C12 1.507, H28 1.080, H29 1.079

Aromatic bonds: C5:C6, C5:C10, C6:C7, C7:C8, C8:C9, C9:C10

SMILES: OCC[C@H](c1ccccc1)C1CC1

atom	x (Å)	y (Å)	z (Å)
C1	-0.633	0.524	-1.477
C2	0.430	0.503	-0.422
N3	1.512	1.178	-0.509
O4	1.548	1.919	-1.710
C5	0.276	-0.333	0.819
C6	0.180	-1.817	0.468
C7	-0.934	0.116	1.635
H8	-1.467	-0.119	-1.212
H9	-0.996	1.541	-1.621
H10	-0.220	0.199	-2.431
H11	2.392	2.368	-1.638
H12	1.178	-0.169	1.410
H13	0.112	-2.414	1.377
H14	1.054	-2.144	-0.092
H15	-0.707	-2.024	-0.131
H16	-1.010	-0.472	2.549
H17	-0.855	1.167	1.908
H18	-1.861	-0.023	1.076

Bonds of each atom but hydrogen, with their lengths:
C1: C2 1.498, H8 1.086, H9 1.089, H10 1.089
C2: C1 1.498, N3 1.278, C5 1.504
N3: C2 1.278, O4 1.412
O4: N3 1.412, H11 0.959
C5: C2 1.504, C6 1.528, C7 1.527, H12 1.091
C6: C5 1.528, H13 1.090, H14 1.088, H15 1.090
C7: C5 1.527, H16 1.089, H17 1.089, H18 1.091

Double bond: C2=N3

SMILES: C/C(=N\O)C(C)C

atom	x (Å)	y (Å)	z (Å)
O1	-0.302	2.514	-2.481
C2	-0.439	2.588	-1.257
C3	-0.281	1.468	-0.367
C4	0.035	0.253	-0.881
O5	0.211	0.028	-2.174
C6	0.230	-0.995	-0.086
O7	0.033	-0.696	1.293
C8	0.168	-1.745	2.118
F9	-0.040	-1.328	3.350
F10	1.386	-2.291	2.053
F11	-0.705	-2.721	1.846
H12	-0.700	3.555	-0.808
H13	-0.412	1.590	0.694
H14	0.066	0.901	-2.625
H15	1.239	-1.372	-0.255
H16	-0.488	-1.745	-0.419

Bonds of each atom but hydrogen, with their lengths:
O1: C2 1.234
C2: O1 1.234, C3 1.439, H12 1.098
C3: C2 1.439, C4 1.357, H13 1.076
C4: C3 1.357, O5 1.324, C6 1.492
O5: C4 1.324, H14 0.993
C6: C4 1.492, O7 1.425, H15 1.090, H16 1.090
O7: C6 1.425, C8 1.341
C8: O7 1.341, F9 1.317, F10 1.336, F11 1.337
F9: C8 1.317
F10: C8 1.336
F11: C8 1.337

Double bonds: O1=C2, C3=C4

SMILES: O=C/C=C(\O)COC(F)(F)F

atom	x (Å)	y (Å)	z (Å)
C1	1.196	3.564	-0.362
C2	0.050	2.583	-0.568
C3	0.402	1.148	-0.161
C4	1.520	0.660	-1.042
O5	2.607	0.299	-0.661
C6	-0.807	0.210	-0.304
Si7	-0.626	-1.542	0.374
C8	-2.328	-2.315	0.372
C9	0.040	-1.451	2.116
C10	0.518	-2.569	-0.687
H11	0.901	4.575	-0.635
H12	1.513	3.573	0.681
H13	2.064	3.295	-0.964
H14	-0.820	2.893	0.015
H15	-0.267	2.583	-1.616
H16	0.772	1.142	0.866
H17	1.276	0.651	-2.125
H18	-1.653	0.669	0.217
H19	-1.106	0.160	-1.358
H20	-3.026	-1.744	0.986
H21	-2.736	-2.367	-0.638
H22	-2.293	-3.331	0.766
H23	-0.582	-0.815	2.749
H24	1.055	-1.048	2.127
H25	0.072	-2.442	2.570
H26	1.540	-2.193	-0.668
H27	0.184	-2.590	-1.726
H28	0.535	-3.599	-0.328

Bonds of each atom but hydrogen, with their lengths:
C1: C2 1.523, H11 1.088, H12 1.090, H13 1.090
C2: C1 1.523, C3 1.533, H14 1.092, H15 1.095
C3: C2 1.533, C4 1.505, C6 1.537, H16 1.092
C4: C3 1.505, O5 1.207, H17 1.110
O5: C4 1.207
C6: C3 1.537, Si7 1.887, H18 1.094, H19 1.097
Si7: C6 1.887, C8 1.869, C9 1.867, C10 1.868
C8: Si7 1.869, H20 1.091, H21 1.091, H22 1.090
C9: Si7 1.867, H23 1.092, H24 1.092, H25 1.091
C10: Si7 1.868, H26 1.089, H27 1.092, H28 1.091

Double bond: C4=O5

SMILES: CC[C@H](C=O)C[Si](C)(C)C

atom	x (Å)	y (Å)	z (Å)
C1	2.643	1.466	0.435
C2	1.598	1.942	-0.536
O3	1.608	3.031	-1.060
N4	0.644	0.962	-0.859
C5	-0.698	1.389	-1.189
C6	-0.433	0.684	0.098
C7	-0.826	-0.722	0.315
C8	-1.852	-1.415	-0.264
C9	-1.940	-2.758	0.195
C10	-0.979	-3.056	1.117
S11	0.036	-1.712	1.427
H12	3.271	2.299	0.730
H13	2.182	1.011	1.310
H14	3.248	0.701	-0.049
H15	-0.892	2.452	-1.151
H16	-1.164	0.843	-1.996
H17	-0.434	1.316	0.981
H18	-2.522	-0.977	-0.987
H19	-2.680	-3.467	-0.141
H20	-0.810	-3.990	1.625

Bonds of each atom but hydrogen, with their lengths:
C1: C2 1.504, H12 1.084, H13 1.089, H14 1.089
C2: C1 1.504, O3 1.209, N4 1.405
O3: C2 1.209
N4: C2 1.405, C5 1.446, C6 1.467
C5: N4 1.446, C6 1.491, H15 1.081, H16 1.080
C6: N4 1.467, C5 1.491, C7 1.476, H17 1.086
C7: C6 1.476, C8 1.367, S11 1.720
C8: C7 1.367, C9 1.422, H18 1.079
C9: C8 1.422, C10 1.365, H19 1.079
C10: C9 1.365, S11 1.713, H20 1.077
S11: C7 1.720, C10 1.713

Double bond: C2=O3
Aromatic bonds: C7:C8, C7:S11, C8:C9, C9:C10, C10:S11

SMILES: CC(=O)N1C[C@H]1c1cccs1

atom	x (Å)	y (Å)	z (Å)
C1	-1.868	0.959	2.927
C2	-2.241	0.148	1.688
C3	-2.480	1.004	0.491
O4	-3.642	1.716	0.636
C5	-1.728	1.094	-0.617
C6	-0.461	0.398	-0.880
C7	-0.220	-0.132	-2.156
C8	0.955	-0.794	-2.456
C9	1.942	-0.944	-1.480
O10	3.063	-1.611	-1.867
C11	4.083	-1.759	-0.900
C12	1.740	-0.408	-0.213
C13	0.549	0.262	0.070
H14	-1.746	0.309	3.791
H15	-2.643	1.689	3.154
H16	-0.934	1.501	2.773
H17	-3.166	-0.398	1.883
H18	-1.469	-0.583	1.459
H19	-3.757	2.281	-0.131
H20	-2.104	1.714	-1.426
H21	-0.981	-0.031	-2.920
H22	1.132	-1.208	-3.439
H23	3.727	-2.324	-0.035
H24	4.882	-2.307	-1.387
H25	4.456	-0.790	-0.568
H26	2.493	-0.488	0.555
H27	0.424	0.704	1.049

Bonds of each atom but hydrogen, with their lengths:
C1: C2 1.527, H14 1.088, H15 1.089, H16 1.091
C2: C1 1.527, C3 1.491, H17 1.092, H18 1.088
C3: C2 1.491, O4 1.370, C5 1.342
O4: C3 1.370, H19 0.960
C5: C3 1.342, C6 1.469, H20 1.086
C6: C5 1.469, C7 1.403, C13 1.393
C7: C6 1.403, C8 1.382, H21 1.083
C8: C7 1.382, C9 1.396, H22 1.081
C9: C8 1.396, O10 1.361, C12 1.390
O10: C9 1.361, C11 1.413
C11: O10 1.413, H23 1.093, H24 1.084, H25 1.090
C12: C9 1.390, C13 1.396, H26 1.079
C13: C6 1.393, C12 1.396, H27 1.081

Double bond: C3=C5
Aromatic bonds: C6:C7, C6:C13, C7:C8, C8:C9, C9:C12, C12:C13

SMILES: CC/C(O)=C\c1ccc(OC)cc1

atom	x (Å)	y (Å)	z (Å)
N1	-2.386	2.269	-0.631
C2	-1.963	1.244	-0.303
C3	-1.430	-0.056	0.102
C4	-0.438	-0.628	-0.909
S5	0.992	0.415	-1.254
C6	1.748	0.489	0.393
C7	1.890	-0.836	0.987
N8	1.924	-1.900	1.438
H9	-2.263	-0.749	0.220
H10	-0.966	0.046	1.082
H11	-0.915	-0.757	-1.879
H12	-0.097	-1.604	-0.565
H13	2.728	0.940	0.253
H14	1.175	1.126	1.064

Bonds of each atom but hydrogen, with their lengths:
N1: C2 1.156
C2: N1 1.156, C3 1.462
C3: C2 1.462, C4 1.528, H9 1.090, H10 1.089
C4: C3 1.528, S5 1.803, H11 1.089, H12 1.090
S5: C4 1.803, C6 1.814
C6: S5 1.814, C7 1.459, H13 1.088, H14 1.088
C7: C6 1.459, N8 1.156
N8: C7 1.156

Triple bonds: N1#C2, C7#N8

SMILES: N#CCCSCC#N

atom	x (Å)	y (Å)	z (Å)
N1	-1.085	1.359	2.207
C2	-1.504	0.843	1.036
O3	-2.084	1.487	0.182
C4	-1.218	-0.628	0.748
Cl5	-0.442	-1.495	2.118
C6	-0.377	-0.766	-0.516
C7	0.978	-0.068	-0.437
Si8	1.969	-0.234	-2.016
H9	-0.643	0.786	2.901
H10	-1.295	2.321	2.398
H11	-2.181	-1.112	0.610
H12	-0.251	-1.829	-0.724
H13	-0.975	-0.338	-1.323
H14	1.564	-0.473	0.390
H15	0.837	0.998	-0.234
H16	1.227	0.363	-3.144
H17	2.208	-1.661	-2.314
H18	3.271	0.450	-1.880

Bonds of each atom but hydrogen, with their lengths:
N1: C2 1.346, H9 1.003, H10 1.003
C2: N1 1.346, O3 1.217, C4 1.526
O3: C2 1.217
C4: C2 1.526, Cl5 1.797, C6 1.524, H11 1.087
Cl5: C4 1.797
C6: C4 1.524, C7 1.526, H12 1.090, H13 1.092
C7: C6 1.526, Si8 1.872, H14 1.091, H15 1.094
Si8: C7 1.872, H16 1.476, H17 1.477, H18 1.477

Double bond: C2=O3

SMILES: NC(=O)[C@H](Cl)CC[SiH3]